# Calculated vibrations of CN(C)[C@@H]1C[C@@H]2CCC[C@@H](C(=O)O)[C@H]2O1, C11H19NO3 (isolated molecules, harmonic)

Vibrational wavenumbers, cm⁻¹: 40, 69, 82, 109, 149, 165, 229, 242, 249, 274, 326, 329, 342, 350, 360, 417, 451, 502, 520, 538, 572, 609, 641, 687, 786, 790, 818, 834, 868, 878, 886, 918, 948, 978, 998, 1027, 1068, 1071, 1077, 1086, 1099, 1113, 1126, 1130, 1150, 1178, 1197, 1207, 1239, 1243, 1255, 1270, 1284, 1307, 1313, 1333, 1348, 1358, 1370, 1376, 1379, 1391, 1397, 1409, 1425, 1441, 1459, 1471, 1484, 1493, 1496, 1500, 1503, 1506, 1512, 1523, 1827, 2936, 2945, 2951, 3000, 3014, 3025, 3034, 3044, 3047, 3056, 3082, 3094, 3095, 3098, 3120, 3124, 3141, 3159, 3535
Zero-point energy: 188.5 kcal/mol
Entropy at 298.15 K (vibrations below 60 cm^-1 counted as 60): 486.2 J/(mol K)
Rotational constants (GHz): 1.100, 0.408, 0.337